# Conformers, calculated (gas phase, atoms numbered as in the SMILES, hydrogens last, ±0.4 kJ/mol)

## COC(=O)/C=C(\O)CC(C)C

conformer	shape	ΔE (kJ/mol)
1	C1-O2-C3-O4 0°; O2-C3-C5-C6 -179°; C5-C6-O7-H16 0°; C5-C6-C8-C9 -117°; C6-C8-C9-C10 61°; hydrogen bond O7-H···O4 1.72 Å	0.00
2	C1-O2-C3-O4 0°; O2-C3-C5-C6 178°; C5-C6-O7-H16 0°; C5-C6-C8-C9 81°; C6-C8-C9-C10 58°; hydrogen bond O7-H···O4 1.72 Å	4.46
3	C1-O2-C3-O4 0°; O2-C3-C5-C6 179°; C5-C6-O7-H16 0°; C5-C6-C8-C9 -92°; C6-C8-C9-C10 -63°; hydrogen bond O7-H···O4 1.72 Å	4.57
4	C1-O2-C3-O4 0°; O2-C3-C5-C6 180°; C5-C6-O7-H16 0°; C5-C6-C8-C9 -102°; C6-C8-C9-C10 61°; hydrogen bond O7-H···O4 1.71 Å	6.11
5	C1-O2-C3-O4 0°; O2-C3-C5-C6 180°; C5-C6-O7-H16 1°; C5-C6-C8-C9 46°; C6-C8-C9-C10 62°; hydrogen bond O7-H···O4 1.71 Å	6.76

## COC(=O)/C=C(/O)CC(F)F

conformer	shape	ΔE (kJ/mol)
1	C1-O2-C3-O4 0°; O2-C3-C5-C6 -174°; C5-C6-O7-H16 2°; C5-C6-C8-C9 -80°; C6-C8-C9-F10 -176°	0.00
2	C1-O2-C3-O4 0°; O2-C3-C5-C6 -173°; C5-C6-O7-H16 167°; C5-C6-C8-C9 -97°; C6-C8-C9-F10 -60°	1.03
3	C1-O2-C3-O4 0°; O2-C3-C5-C6 178°; C5-C6-O7-H16 169°; C5-C6-C8-C9 -125°; C6-C8-C9-F10 53°	4.05
4	C1-O2-C3-O4 0°; O2-C3-C5-C6 175°; C5-C6-O7-H16 2°; C5-C6-C8-C9 -96°; C6-C8-C9-F10 -62°	8.70
5	C1-O2-C3-O4 1°; O2-C3-C5-C6 5°; C5-C6-O7-H16 1°; C5-C6-C8-C9 -81°; C6-C8-C9-F10 179°	9.99

19
COC(=O)/C=C(/O)CC(F)F conformer 1, 0.00 kJ/mol
C 1.8934 0.3466 -2.8415
O 0.9262 1.0176 -2.0278
C 0.6077 0.3677 -0.8938
O 1.1047 -0.6933 -0.5843
C -0.3930 1.1196 -0.1403
C -0.8134 0.7637 1.0875
O -1.7366 1.4778 1.7650
C -0.3606 -0.4231 1.8776
C -1.0381 -1.6941 1.4226
F -0.6546 -2.7122 2.2352
F -2.3880 -1.5747 1.5439
H 1.5173 -0.6247 -3.1515
H 2.8210 0.2098 -2.2924
H 2.0463 0.9906 -3.6995
H -0.7834 2.0123 -0.6094
H -2.0373 2.2126 1.2215
H 0.7099 -0.5677 1.7670
H -0.6152 -0.2628 2.9234
H -0.8063 -1.9658 0.3968

19
COC(=O)/C=C(/O)CC(F)F conformer 2, 1.03 kJ/mol
C -1.4670 -3.2304 -0.4107
O -1.7723 -1.8852 -0.0319
C -0.7447 -1.0265 -0.1501
O 0.3493 -1.3683 -0.5474
C -1.1504 0.3105 0.2821
C -0.3810 1.4020 0.1417
O -0.8686 2.5780 0.6004
C 0.9734 1.4508 -0.4982
C 2.0719 1.3882 0.5310
F 1.9595 2.4544 1.3840
F 3.2767 1.4988 -0.0751
H -0.6538 -3.6196 0.1960
H -1.1812 -3.2732 -1.4583
H -2.3777 -3.7923 -0.2391
H -2.1220 0.4121 0.7402
H -0.1595 3.2258 0.6307
H 1.1015 0.6105 -1.1722
H 1.0849 2.3862 -1.0498
H 2.0609 0.4783 1.1267

19
COC(=O)/C=C(/O)CC(F)F conformer 3, 4.05 kJ/mol
C -1.0067 -3.5190 0.4396
O -0.6888 -2.3062 1.1264
C -0.5418 -1.2341 0.3260
O -0.6778 -1.3023 -0.8768
C -0.2109 -0.0590 1.1329
C 0.0476 1.1642 0.6435
O 0.3154 2.1477 1.5331
C 0.0203 1.5501 -0.8047
C 1.3022 2.1826 -1.2816
F 2.3682 1.4078 -0.9856
F 1.5067 3.3877 -0.6448
H -1.0889 -4.2752 1.2115
H -0.2192 -3.7728 -0.2650
H -1.9453 -3.4162 -0.0989
H -0.1688 -0.1999 2.2019
H 0.6433 2.9234 1.0691
H -0.7829 2.2711 -0.9725
H -0.1798 0.6663 -1.4037
H 1.3072 2.3838 -2.3503

19
COC(=O)/C=C(/O)CC(F)F conformer 4, 8.70 kJ/mol
C 1.7308 -3.0346 0.0312
O 1.0657 -2.0807 -0.8013
C 0.7855 -0.9125 -0.1901
O 1.0793 -0.6942 0.9627
C 0.1184 -0.0113 -1.1330
C -0.3763 1.1960 -0.8126
O -0.9627 2.0002 -1.7279
C -0.3770 1.8230 0.5432
C -1.6749 1.5996 1.2882
F -2.7212 2.1592 0.6268
F -1.9422 0.2750 1.3984
H 1.1323 -3.2516 0.9117
H 1.8495 -3.9209 -0.5811
H 2.6986 -2.6524 0.3454
H 0.0356 -0.3692 -2.1506
H -0.9783 1.5552 -2.5805
H -0.2367 2.8977 0.4351
H 0.4223 1.3993 1.1431
H -1.6485 2.0224 2.2912

## COC(=O)/C=C(\O)CC(F)F

conformer	shape	ΔE (kJ/mol)
1	C1-O2-C3-O4 0°; O2-C3-C5-C6 180°; C5-C6-O7-H16 0°; C5-C6-C8-C9 -118°; C6-C8-C9-F10 -177°; hydrogen bond O7-H···O4 1.72 Å	0.00
2	C1-O2-C3-O4 0°; O2-C3-C5-C6 180°; C5-C6-O7-H16 -1°; C5-C6-C8-C9 91°; C6-C8-C9-F10 66°; hydrogen bond O7-H···O4 1.73 Å	7.31
3	C1-O2-C3-O4 0°; O2-C3-C5-C6 -180°; C5-C6-O7-H16 0°; C5-C6-C8-C9 1°; C6-C8-C9-F10 60°; hydrogen bond O7-H···O4 1.71 Å	9.70
4	C1-O2-C3-O4 1°; O2-C3-C5-C6 1°; C5-C6-O7-H16 0°; C5-C6-C8-C9 -117°; C6-C8-C9-F10 67°	19.08

19
COC(=O)/C=C(\O)CC(F)F conformer 1, 0.00 kJ/mol
C -0.7000 2.7414 2.5788
O -1.1013 1.6245 1.7755
C -0.2068 1.2405 0.8644
O 0.8711 1.8073 0.7234
C -0.6410 0.1033 0.0770
C 0.1668 -0.3915 -0.8865
O 1.3717 0.1057 -1.1704
C -0.1900 -1.5581 -1.7455
C 0.7725 -2.7050 -1.5508
F 0.4492 -3.7076 -2.4082
F 0.6513 -3.2012 -0.2924
H -0.5249 3.6118 1.9526
H 0.2082 2.5049 3.1259
H -1.5245 2.9163 3.2592
H -1.6002 -0.3434 0.2738
H 1.5162 0.8577 -0.5509
H -0.1384 -1.2585 -2.7925
H -1.1940 -1.9114 -1.5233
H 1.8141 -2.4366 -1.7101

19
COC(=O)/C=C(\O)CC(F)F conformer 2, 7.31 kJ/mol
C -3.5172 -1.3345 -0.3713
O -2.1398 -1.2172 -0.7483
C -1.3629 -0.6055 0.1477
O -1.7962 -0.1831 1.2133
C 0.0203 -0.4997 -0.2708
C 0.9256 0.1020 0.5368
O 0.6302 0.6103 1.7277
C 2.3582 0.2815 0.1464
C 2.5899 1.6008 -0.5545
F 2.3679 2.6359 0.2886
F 3.8889 1.6727 -0.9472
H -3.6097 -1.8930 0.5559
H -3.9928 -1.8635 -1.1884
H -3.9579 -0.3499 -0.2419
H 0.3176 -0.9064 -1.2228
H -0.3332 0.4633 1.8648
H 2.9893 0.2559 1.0332
H 2.6608 -0.5100 -0.5358
H 1.9611 1.7404 -1.4333

19
COC(=O)/C=C(\O)CC(F)F conformer 3, 9.70 kJ/mol
C 3.1137 -1.1027 1.6543
O 2.0092 -0.2512 1.3295
C 1.1557 -0.7542 0.4356
O 1.3090 -1.8658 -0.0602
C 0.0589 0.1427 0.1300
C -0.8876 -0.2411 -0.7548
O -0.8762 -1.4224 -1.3765
C -2.0794 0.5594 -1.1827
C -2.2398 1.9383 -0.6034
F -1.1757 2.7266 -0.9087
F -2.3315 1.8966 0.7521
H 3.7238 -1.2806 0.7729
H 2.7585 -2.0538 2.0408
H 3.6769 -0.5667 2.4085
H 0.0191 1.1024 0.6118
H -0.0737 -1.8969 -1.0587
H -2.9760 -0.0145 -0.9434
H -2.0501 0.6508 -2.2694
H -3.1346 2.4332 -0.9777

19
COC(=O)/C=C(\O)CC(F)F conformer 4, 19.08 kJ/mol
C 2.2045 -2.3420 1.3079
O 1.4134 -1.3033 0.7144
C 0.6587 -0.5874 1.6014
O 0.6788 -0.8197 2.7824
C -0.1426 0.4502 0.9604
C -0.1918 0.7155 -0.3601
O 0.4914 0.0686 -1.3181
C -1.0501 1.7935 -0.9371
C -2.0930 1.2291 -1.8726
F -2.9880 0.4861 -1.1718
F -2.7815 2.2507 -2.4441
H 2.7568 -2.7914 0.4907
H 1.5596 -3.0728 1.7869
H 2.8799 -1.9203 2.0462
H -0.7503 1.0343 1.6311
H 1.0200 -0.6231 -0.8881
H -0.4260 2.4771 -1.5134
H -1.5581 2.3491 -0.1528
H -1.6817 0.6059 -2.6633

## COC(=O)/C=C(/O)CCc1ccccc1

conformer	shape	ΔE (kJ/mol)
1	C1-O2-C3-O4 0°; O2-C3-C5-C6 -176°; C5-C6-O7-H20 1°; C5-C6-C8-C9 -86°; C6-C8-C9-C10 176°	0.00
2	C1-O2-C3-O4 0°; O2-C3-C5-C6 174°; C5-C6-O7-H20 -167°; C5-C6-C8-C9 94°; C6-C8-C9-C10 59°	1.45
3	C1-O2-C3-O4 0°; O2-C3-C5-C6 -176°; C5-C6-O7-H20 3°; C5-C6-C8-C9 -80°; C6-C8-C9-C10 -56°	2.88
4	C1-O2-C3-O4 0°; O2-C3-C5-C6 176°; C5-C6-O7-H20 177°; C5-C6-C8-C9 85°; C6-C8-C9-C10 -177°	4.71

## COC(=O)/C=C(\O)CCc1ccccc1

conformer	shape	ΔE (kJ/mol)
1	C1-O2-C3-O4 0°; O2-C3-C5-C6 179°; C5-C6-O7-H20 0°; C5-C6-C8-C9 117°; C6-C8-C9-C10 -61°; hydrogen bond O7-H···O4 1.72 Å	0.00
2	C1-O2-C3-O4 0°; O2-C3-C5-C6 -180°; C5-C6-O7-H20 0°; C5-C6-C8-C9 -117°; C6-C8-C9-C10 180°; hydrogen bond O7-H···O4 1.72 Å	2.85
3	C1-O2-C3-O4 1°; O2-C3-C5-C6 -180°; C5-C6-O7-H20 0°; C5-C6-C8-C9 117°; C6-C8-C9-C10 179°; hydrogen bond O7-H···O4 1.72 Å	2.95
4	C1-O2-C3-O4 0°; O2-C3-C5-C6 -179°; C5-C6-O7-H20 0°; C5-C6-C8-C9 -6°; C6-C8-C9-C10 -64°; hydrogen bond O7-H···O4 1.71 Å	8.32

## COC(=O)/C=C(/O)CCl

conformer	shape	ΔE (kJ/mol)
1	C1-O2-C3-O4 0°; O2-C3-C5-C6 -180°; C5-C6-O7-H14 -180°; C5-C6-C8-Cl9 180°	0.00
2	C1-O2-C3-O4 0°; O2-C3-C5-C6 -174°; C5-C6-O7-H14 -171°; C5-C6-C8-Cl9 158°	0.27
3	C1-O2-C3-O4 0°; O2-C3-C5-C6 178°; C5-C6-O7-H14 4°; C5-C6-C8-Cl9 -107°	7.05
4	C1-O2-C3-O4 -1°; O2-C3-C5-C6 -5°; C5-C6-O7-H14 169°; C5-C6-C8-Cl9 -155°	12.09
5	C1-O2-C3-O4 0°; O2-C3-C5-C6 3°; C5-C6-O7-H14 5°; C5-C6-C8-Cl9 -100°	15.01

16
COC(=O)/C=C(/O)CCl conformer 1, 0.00 kJ/mol
C -2.4812 0.1785 1.9026
O -1.9465 0.5187 0.6209
C -0.6844 0.1015 0.4162
O -0.0537 -0.5157 1.2511
C -0.2129 0.4892 -0.9045
C 1.0193 0.1749 -1.3429
O 1.3831 0.5689 -2.5704
C 2.0134 -0.6051 -0.5099
Cl 3.5566 -0.8680 -1.3760
H -1.8834 0.6239 2.6935
H -2.4961 -0.9002 2.0339
H -3.4880 0.5792 1.9117
H -0.8757 1.0463 -1.5474
H 2.2866 0.2680 -2.7372
H 2.2440 -0.0799 0.4093
H 1.6188 -1.5804 -0.2510

16
COC(=O)/C=C(/O)CCl conformer 2, 0.27 kJ/mol
C -0.6732 1.9720 2.3557
O 0.0188 0.7870 1.9537
C -0.1856 0.4309 0.6729
O -0.8940 1.0684 -0.0786
C 0.5445 -0.7911 0.3566
C 0.6029 -1.3084 -0.8827
O 1.2537 -2.4691 -1.0623
C -0.0748 -0.6929 -2.0802
Cl 0.6802 -1.2341 -3.6105
H -1.7451 1.8466 2.2280
H -0.3430 2.8231 1.7661
H -0.4251 2.1113 3.4014
H 1.0499 -1.3039 1.1600
H 1.3346 -2.6331 -2.0112
H -1.1181 -0.9930 -2.1234
H -0.0256 0.3863 -2.0455

16
COC(=O)/C=C(/O)CCl conformer 3, 7.05 kJ/mol
C -2.4896 -0.1778 -1.8283
O -1.8355 0.4104 -0.6998
C -0.5757 -0.0216 -0.5023
O -0.0444 -0.8352 -1.2217
C -0.0083 0.6451 0.6748
C 1.2151 0.4078 1.1774
O 1.6878 1.0447 2.2703
C 2.2183 -0.5508 0.6390
Cl 2.3196 -1.9779 1.7120
H -2.5294 -1.2584 -1.7220
H -1.9590 0.0698 -2.7436
H -3.4873 0.2448 -1.8366
H -0.6500 1.3700 1.1577
H 1.0051 1.6177 2.6303
H 1.9327 -0.9004 -0.3429
H 3.2005 -0.0882 0.6359

16
COC(=O)/C=C(/O)CCl conformer 4, 12.09 kJ/mol
C -2.0983 0.5032 1.5874
O -1.0024 0.2646 0.6968
C 0.1817 0.7486 1.1386
O 0.2854 1.3399 2.1861
C 1.3099 0.5124 0.2398
C 1.3361 -0.1946 -0.9033
O 2.4875 -0.2056 -1.6022
C 0.1632 -0.9165 -1.5154
Cl 0.6957 -2.2641 -2.5669
H -2.2462 1.5707 1.7252
H -2.9624 0.0543 1.1105
H -1.9088 0.0437 2.5534
H 2.2244 0.9976 0.5455
H 2.4256 -0.8788 -2.2916
H -0.4091 -0.2422 -2.1467
H -0.4824 -1.3330 -0.7574